Calculated forces (±0.009 eV/Å), one bond to hydrogen stretched or pressed. Atoms in the order of the SMILES, hydrogens last

molecule	bond	relaxed length (Å)	length (Å)	force on H, away from its neighbour (eV/Å)	energy above the relaxed shape (eV)
COC(=O)C/C=C\OO	C1–H10	1.086	0.956	6.466	0.369